## Reaction enthalpies from bond strengths, computed (isolated molecules, 298.15 K, bond dissociation enthalpies in kJ/mol, machine-learned potential, ±2 kJ/mol)

O=COCC[SiH3] + N (ammonia) -> NCOC=O + C[SiH3]
Broken: C-C in O=COCC[SiH3] 365, N-H in N (ammonia) 449
Formed: C-N in NCOC=O 380, C-H in C[SiH3] 425
ΔH = 814 - 805 = 9 kJ/mol

O=COCCc1ccc(Cl)cc1 + CCl (chloromethane) -> CCc1ccc(Cl)cc1 + O=COCCl
Broken: C-C in O=COCCc1ccc(Cl)cc1 325, C-Cl in CCl (chloromethane) 350
Formed: C-C in CCc1ccc(Cl)cc1 324, C-Cl in O=COCCl 337
ΔH = 675 - 661 = 14 kJ/mol

O=COCCc1ccc(F)cc1 + N (ammonia) -> NCCOC=O + Fc1ccccc1 (fluorobenzene)
Broken: C-C in O=COCCc1ccc(F)cc1 438, N-H in N (ammonia) 449
Formed: C-N in NCCOC=O 364, C-H in Fc1ccccc1 (fluorobenzene) 476
ΔH = 887 - 840 = 47 kJ/mol